Reaction energies, computed (isolated molecules, 298.15 K, machine-learned potential, ±0.6 kcal/mol):

| reaction | type | ΔH (kcal/mol) | Gibbs energy of reaction (kcal/mol) | log10 K |
| --- | --- | --- | --- | --- |
| CS(=O)CC(N)=O + methane, C ⇌ CCS(C)=O + formamide, NC=O | exchange of groups with methane | 10.7 | 7.7 | -5.6 |
| CS(=O)CC(N)=O + methane, C ⇌ acetamide, CC(N)=O + dimethyl sulfoxide, CS(C)=O | exchange of groups with methane | 5.6 | 1.7 | -1.3 |
| CS(=O)CC(N)=O + chlorine, ClCl ⇌ NC(=O)CS(=O)CCl + hydrogen chloride, Cl | chlorination of a saturated carbon | -23.9 | -23.4 | 17.2 |
| CS(=O)CC(N)=O + water, O ⇌ CS(=O)CC(=O)O + ammonia, N | hydrolysis of the C(=O)-N bond | 3.6 | 3.9 | -2.8 |
| CSC(=O)CB(O)O + methane, C ⇌ CB(O)O + CSC(C)=O | exchange of groups with methane | 6.1 | 2.3 | -1.7 |
| CSC(=O)CB(O)O + hydrogen peroxide, OO ⇌ CS(=O)C(=O)CB(O)O + water, O | oxidation of the sulfur atom with hydrogen peroxide | -43.5 | -41.7 | 30.5 |
| CSC(=O)CB(O)O + chlorine, ClCl ⇌ O=C(CB(O)O)SCCl + hydrogen chloride, Cl | chlorination of a saturated carbon | -24.8 | -23.9 | 17.5 |
| CSC(=O)CB(O)O + chlorine, ClCl ⇌ CSC(=O)C(Cl)B(O)O + hydrogen chloride, Cl | chlorination of a saturated carbon | -23.5 | -22.5 | 16.5 |
| CSC(=O)CC(=O)O + chlorine, ClCl ⇌ O=C(O)CC(=O)SCCl + hydrogen chloride, Cl | chlorination of a saturated carbon | -24.4 | -24.0 | 17.6 |
| CSC(=O)CC(=O)O + methane, C ⇌ CCC(=O)SC + formic acid, O=CO | exchange of groups with methane | 6.0 | 3.4 | -2.5 |
| CSC(=O)CC(=O)O + methylamine, CN ⇌ CNC(=O)CC(=O)SC + water, O | condensation of the acid with methylamine | -10.3 | -9.7 | 7.1 |
| CSC(=O)CC(=O)O + methane, C ⇌ acetic acid, CC(=O)O + CSC(C)=O | exchange of groups with methane | -1.5 | -5.0 | 3.6 |
| CSC(=O)CC(C)(C)C + chlorine, ClCl ⇌ CSC(=O)C(Cl)C(C)(C)C + hydrogen chloride, Cl | chlorination of a saturated carbon | -26.6 | -25.5 | 18.7 |
| CSC(=O)CC(C)(C)C + methane, C ⇌ ethane, CC + CSC(=O)CC(C)C | exchange of groups with methane | 4.5 | 2.9 | -2.1 |
| CSC(=O)CC(C)(C)C + hydrogen peroxide, OO ⇌ CS(=O)C(=O)CC(C)(C)C + water, O | oxidation of the sulfur atom with hydrogen peroxide | -41.4 | -39.8 | 29.2 |
| CSC(=O)CC(C)(C)C + chlorine, ClCl ⇌ CC(C)(C)CC(=O)SCCl + hydrogen chloride, Cl | chlorination of a saturated carbon | -25.6 | -24.4 | 17.9 |